# Calculated geometry (gas phase, Å, at the energy minimum)

21
C5H12ClNO2
C -0.66 -0.55 2.21
O -0.17 -1.05 -1.37
N -0.99 0.03 0.91
H -2.96 0.43 1.48
C 2.06 -0.28 -2.73
H -0.37 0.23 2.93
H 0.91 1.01 0.98
H 0.16 -1.25 2.11
H 2.74 -1.05 -2.37
C -2.11 0.95 1.05
O 1.52 0.44 -1.62
Cl 1.94 -1.45 0.16
H 2.60 0.45 -3.32
H -1.87 1.80 1.70
C 0.78 -0.29 -0.75
H -2.40 1.33 0.07
H -1.53 -1.07 2.60
H 1.27 -0.73 -3.32
H -0.87 -1.12 -0.69
C 0.15 0.66 0.27
H -0.19 1.51 -0.32
SMILES: CO[C@@](O)(Cl)CN(C)C

17
C4H9ClO2S
C -0.39 -1.09 -0.11
Cl 1.33 0.96 0.52
C 1.95 -1.65 -1.56
H -1.42 -1.44 -0.05
C -0.43 0.40 0.24
H 2.44 -0.70 -1.35
H -0.57 0.89 -1.58
O -0.97 1.17 -0.75
H -1.99 2.39 1.10
H -0.44 2.40 1.97
S 0.18 -1.44 -1.78
H -1.90 1.77 2.77
H 2.32 -2.06 -2.50
H 0.21 -1.63 0.62
H 2.15 -2.36 -0.76
C -1.38 1.86 1.82
O -1.12 0.53 1.40
SMILES: CO[C@@](O)(Cl)CSC

16
C4H7FO4
O 2.40 0.45 -0.74
H -0.07 1.83 0.02
H -1.69 -2.25 1.02
C -0.20 -0.29 0.18
C -1.82 -1.31 1.54
F -0.13 -1.37 -0.72
H 2.43 1.77 -2.59
O 0.72 -0.52 1.17
H -0.69 1.03 -1.42
C 1.44 1.01 -1.21
H -1.22 -1.30 2.45
O 1.50 1.77 -2.30
H 1.59 -0.42 0.77
C 0.05 0.96 -0.63
H -2.86 -1.15 1.78
O -1.45 -0.22 0.69
SMILES: CO[C@@](O)(F)CC(=O)O